Electron affinities of radicals, computed (gas phase, 298.15 K, machine-learned potential, ±0.5 kcal/mol)

radical: anion, electron affinity (kcal/mol)
- [NH]Nc1cnns1: [NH-]Nc1cnns1, 32.1
- N[N]c1cnns1: N[N-]c1cnns1, 46.4
- N[N]c1cnsc1CO: N[N-]c1cnsc1CO, 34.0
- NNc1cnsc1C[O]: NNc1cnsc1C[O-], 67.1
- [NH]Nc1cnsn1: [NH-]Nc1cnsn1, 23.0
- [NH]Nc1cocn1: [NH-]Nc1cocn1, 12.3
- N[N]c1cocn1: N[N-]c1cocn1, 24.9
- [NH]Nc1conn1: [NH-]Nc1conn1, 20.7
- N[N]c1conn1: N[N-]c1conn1, 32.5
- [NH]Nc1csc(Cl)c1: [NH-]Nc1csc(Cl)c1, 16.3
- N[N]c1csc(Cl)c1: N[N-]c1csc(Cl)c1, 29.7
- [NH]Nc1n[nH]c2c(F)cncc12: [NH-]Nc1n[nH]c2c(F)cncc12, 21.3
- N[N]c1n[nH]c2c(F)cncc12: N[N-]c1n[nH]c2c(F)cncc12, 34.0
- NNC1=N[N]c2c(F)cncc21: NNc1n[n-]c2c(F)cncc12, 66.3
- [NH]Nc1nc(Cl)co1: [NH-]Nc1nc(Cl)co1, 23.5
- N[N]c1nc(Cl)co1: N[N-]c1nc(Cl)co1, 40.7
- [NH]Nc1nc2c(c(B(O)O)n1)SCC(F)(F)C2: [NH-]Nc1nc2c(c(B(O)O)n1)SCC(F)(F)C2, 32.3
- N[N]c1nc2c(c(B(O)O)n1)SCC(F)(F)C2: N[N-]c1nc2c(c(B(O)O)n1)SCC(F)(F)C2, 49.1
- NNc1nc2c(c(B([O])O)n1)SCC(F)(F)C2: NNc1nc2c(c(B([O-])O)n1)SCC(F)(F)C2, 82.3
- [NH]Nc1nc[nH]c1N: [NH-]Nc1nc[nH]c1N, 9.4
- NNC1=C(N)[N]C=N1: NNc1nc[n-]c1N, 40.4
- [NH]c1[nH]cnc1NN: [NH-]c1[nH]cnc1NN, 26.5
- N[N]c1nc[nH]c1NC(=O)C(N)(c1[nH]nnc1Cl)S(N)(=O)=O: N[N-]c1nc[nH]c1NC(=O)C(N)(c1[nH]nnc1Cl)S(N)(=O)=O, 41.7
- NNC1=C(NC(=O)C(N)(c2[nH]nnc2Cl)S(N)(=O)=O)[N]C=N1: NNc1nc[n-]c1NC(=O)C(N)(c1[nH]nnc1Cl)S(N)(=O)=O, 53.9
- NNc1nc[nH]c1[N]C(=O)C(N)(c1[nH]nnc1Cl)S(N)(=O)=O: NNc1nc[nH]c1[N-]C(=O)C(N)(c1[nH]nnc1Cl)S(N)(=O)=O, 72.7
- NNc1nc[nH]c1NC(=O)C(N)(C1=C(Cl)N=N[N]1)S(N)(=O)=O: NNc1nc[nH]c1NC(=O)C(N)(c1[n-]nnc1Cl)S(N)(=O)=O, 103.1
- [NH]S(=O)(=O)C(N)(C(=O)Nc1[nH]cnc1NN)c1[nH]nnc1Cl: [NH-]S(=O)(=O)C(N)(C(=O)Nc1[nH]cnc1NN)c1[nH]nnc1Cl, 97.1
- [NH]Nc1ncc(S)c(CCBr)n1: [NH-]Nc1ncc(S)c(CCBr)n1, 30.5
- N[N]c1ncc(S)c(CCBr)n1: N[N-]c1ncc(S)c(CCBr)n1, 47.5
- NNc1ncc([S])c(CCBr)n1: NNc1ncc([S-])c(CCBr)n1, 64.5